Bond strengths, calculated (isolated molecules, 298.15 K, some bonds left out, ±1.9 kJ/mol):

**CP(C)c1nnco1**

bond	radicals formed	bond dissociation enthalpy (kJ/mol)
C-P	methyl radical ([CH3]) + C[P]c1nnco1	299
C-P	C[P]C + [c]1nnco1	403
C-H	[CH2]P(C)c1nnco1 + hydrogen atom ([H])	414
C-H	CP(C)c1nn[c]o1 + hydrogen atom ([H])	504

**CN(C)CC(Br)CN**

bond	radicals formed	bond dissociation enthalpy (kJ/mol)
C-Br	CN(C)C[CH]CN + bromine atom ([Br])	303
C-N	C[N]C + [CH2]C(Br)CN	323
C-N	methyl radical ([CH3]) + C[N]CC(Br)CN	326
C-C	[CH2]N(C)C + NC[CH]Br	341
C-C	CN(C)C[CH]Br + [CH2]N	349
C-N	[CH2]C(Br)CN(C)C + amino radical ([NH2])	356
C-H	CN(C)CC(Br)[CH]N + hydrogen atom ([H])	370
C-H	[CH2]N(C)CC(Br)CN + hydrogen atom ([H])	390
C-H	CN(C)C[C](Br)CN + hydrogen atom ([H])	407
N-H	CN(C)CC(Br)C[NH] + hydrogen atom ([H])	424

**C#CC1CC(=O)NC1=O**

bond	radicals formed	bond dissociation enthalpy (kJ/mol)
C-H	C#C[C]1CC(=O)NC1=O + hydrogen atom ([H])	346
C-H	C#CC1[CH]C(=O)NC1=O + hydrogen atom ([H])	403
C-C	[C]#C + O=C1[CH]CC(=O)N1	485
N-H	C#CC1CC(=O)[N]C1=O + hydrogen atom ([H])	515
C-H	[C]#CC1CC(=O)NC1=O + hydrogen atom ([H])	561

**CS(=O)(=O)CCCCN**

bond	radicals formed	bond dissociation enthalpy (kJ/mol)
C-S	methyl radical ([CH3]) + NCCCC[S](=O)=O	298
C-S	C[S](=O)=O + [CH2]CCCN	306
C-C	[CH2]CCS(C)(=O)=O + [CH2]N	347
C-N	[CH2]CCCS(C)(=O)=O + amino radical ([NH2])	361
C-C	[CH2]CS(C)(=O)=O + [CH2]CN	373
C-H	CS(=O)(=O)CCC[CH]N + hydrogen atom ([H])	377
C-C	[CH2]S(C)(=O)=O + [CH2]CCN	390
C-H	CS(=O)(=O)C[CH]CCN + hydrogen atom ([H])	396
C-H	CS(=O)(=O)CC[CH]CN + hydrogen atom ([H])	409
C-H	CS(=O)(=O)[CH]CCCN + hydrogen atom ([H])	412
N-H	CS(=O)(=O)CCCC[NH] + hydrogen atom ([H])	417

**NC1CCC(Cl)CC1**

bond	radicals formed	bond dissociation enthalpy (kJ/mol)
C-Cl	NC1CC[CH]CC1 + chlorine atom ([Cl])	361
C-N	amino radical ([NH2]) + ClC1CC[CH]CC1	364
C-H	N[C]1CCC(Cl)CC1 + hydrogen atom ([H])	382
C-H	NC1CC[C](Cl)CC1 + hydrogen atom ([H])	405
C-H	NC1C[CH]C(Cl)CC1 + hydrogen atom ([H])	412
C-H	NC1[CH]CC(Cl)CC1 + hydrogen atom ([H])	418
N-H	[NH]C1CCC(Cl)CC1 + hydrogen atom ([H])	422

**CSSCC(C)C**

bond	radicals formed	bond dissociation enthalpy (kJ/mol)
C-S	methyl radical ([CH3]) + CC(C)CS[S]	244
C-S	CS[S] + [CH2]C(C)C	249
S-S	C[S] + CC(C)C[S]	270
C-C	[CH2]SSC + isopropyl radical (C[CH]C)	347
C-C	C[CH]CSSC + methyl radical ([CH3])	364
C-H	CSS[CH]C(C)C + hydrogen atom ([H])	395
C-H	[CH2]SSCC(C)C + hydrogen atom ([H])	398
C-H	CSSC[C](C)C + hydrogen atom ([H])	398
C-H	[CH2]C(C)CSSC + hydrogen atom ([H])	426

**OB(O)C1CCOCN1**

bond	radicals formed	bond dissociation enthalpy (kJ/mol)
C-H	OB(O)C1C[CH]OCN1 + hydrogen atom ([H])	402
N-H	OB(O)C1CCOC[N]1 + hydrogen atom ([H])	407
C-H	OB(O)C1CCO[CH]N1 + hydrogen atom ([H])	408
C-B	O[B]O + [CH]1CCOCN1	413
C-H	OB(O)C1[CH]COCN1 + hydrogen atom ([H])	420
O-H	[O]B(O)C1CCOCN1 + hydrogen atom ([H])	482
B-O	hydroxyl radical ([OH]) + O[B]C1CCOCN1	632